# Bond lengths and angles (calculated, gas phase, atoms numbered as in the SMILES, hydrogens last)

## CC(C)(C)[C@@H]1C(=O)OC[C@@H]1S(C)(=O)=O

bond     length (Å)
C1-C2    1.529
C2-C3    1.533
C2-C4    1.529
C2-C5    1.542
C5-C6    1.523
C6=O7    1.195
C6-O8    1.361
O8-C9    1.436
C9-C10   1.528
C10-S11  1.802
S11-C12  1.765
S11=O13  1.435
S11=O14  1.433
C10-C5   1.540

angle      value (degrees)
C1-C2-C3   108.4
C1-C2-C4   110.0
C1-C2-C5   108.5
C3-C2-C4   108.3
C3-C2-C5   107.1
C4-C2-C5   114.3
C2-C5-C6   117.8
C2-C5-C10  125.0
C6-C5-C10  101.5
C5-C6-O7   129.6
C5-C6-O8   108.7
O7-C6-O8   121.7
C6-O8-C9   110.1
O8-C9-C10  105.1

## CC(C)(C)[C@@H]1C(=O)OC[C@H]1S(C)(=O)=O

bond     length (Å)
C1-C2    1.528
C2-C3    1.529
C2-C4    1.528
C2-C5    1.552
C5-C6    1.523
C6=O7    1.195
C6-O8    1.359
O8-C9    1.431
C9-C10   1.528
C10-S11  1.789
S11-C12  1.768
S11=O13  1.434
S11=O14  1.434
C10-C5   1.528

angle      value (degrees)
C1-C2-C3   109.4
C1-C2-C4   109.9
C1-C2-C5   111.1
C3-C2-C4   108.4
C3-C2-C5   109.3
C4-C2-C5   108.5
C2-C5-C6   113.0
C2-C5-C10  114.9
C6-C5-C10  102.5
C5-C6-O7   127.9
C5-C6-O8   110.5
O7-C6-O8   121.5
C6-O8-C9   111.3
O8-C9-C10  105.9

## COC(=O)[C@@H]1C[C@@](Cl)(CO)CCCN1

bond     length (Å)
C1-O2    1.434
O2-C3    1.339
C3=O4    1.204
C3-C5    1.513
C5-C6    1.547
C6-C7    1.525
C7-Cl8   1.822
C7-C9    1.527
C9-O10   1.406
C7-C11   1.524
C11-C12  1.526
C12-C13  1.531
C13-N14  1.452
N14-C5   1.448

angle       value (degrees)
C1-O2-C3    114.4
O2-C3-O4    124.1
O2-C3-C5    111.6
O4-C3-C5    124.1
C3-C5-C6    106.1
C3-C5-N14   107.3
C6-C5-N14   115.6
C5-C6-C7    114.4
C6-C7-Cl8   106.6
C6-C7-C9    111.5
C6-C7-C11   115.2
Cl8-C7-C9   106.2
Cl8-C7-C11  107.9
C9-C7-C11   109.0

## COC(=O)[C@@H]1C[C@](Cl)(CO)CCCN1

bond     length (Å)
C1-O2    1.433
O2-C3    1.337
C3=O4    1.205
C3-C5    1.517
C5-C6    1.524
C6-C7    1.524
C7-Cl8   1.823
C7-C9    1.530
C9-O10   1.406
C7-C11   1.527
C11-C12  1.527
C12-C13  1.533
C13-N14  1.458
N14-C5   1.450

angle       value (degrees)
C1-O2-C3    114.4
O2-C3-O4    123.6
O2-C3-C5    112.1
O4-C3-C5    124.3
C3-C5-C6    111.2
C3-C5-N14   108.4
C6-C5-N14   112.7
C5-C6-C7    115.8
C6-C7-Cl8   109.0
C6-C7-C9    109.4
C6-C7-C11   114.2
Cl8-C7-C9   105.4
Cl8-C7-C11  110.0
C9-C7-C11   108.4

## CN(C)c1ccc2nc(N)[nH]c2c1

bond     length (Å)
C1-N2    1.447
N2-C3    1.449
N2-C4    1.400
C4:C5    1.414
C5:C6    1.387
C6:C7    1.389
C7:N8    1.395
N8:C9    1.300
C9-N10   1.384
C9:N11   1.375
N11:C12  1.387
C12:C13  1.387
C13:C4   1.403
C12:C7   1.399

angle      value (degrees)
C1-N2-C3   114.6
C1-N2-C4   116.8
C3-N2-C4   117.1
N2-C4-C5   120.3
N2-C4-C13  120.7
C5-C4-C13  119.0
C4-C5-C6   122.3
C5-C6-C7   118.8
C6-C7-N8   130.6
C6-C7-C12  118.7
N8-C7-C12  110.7
C7-N8-C9   104.2
N8-C9-N10  125.6
N8-C9-N11  114.1

## NC(=O)N(C(=O)COCc1cnc2ccccc2n1)c1nnno1

bond     length (Å)
N1-C2    1.344
C2=O3    1.208
C2-N4    1.438
N4-C5    1.449
C5=O6    1.195
C5-C7    1.524
C7-O8    1.400
O8-C9    1.426
C9-C10   1.501
C10:C11  1.425
C11:N12  1.307
N12:C13  1.366
C13:C14  1.412
C14:C15  1.372
C15:C16  1.413
C16:C17  1.372
C17:C18  1.412
C18:N19  1.367
N4-C20   1.363
C20:N21  1.308
N21:N22  1.366
N22:N23  1.244
N23:O24  1.440
N19:C10  1.310
O24:C20  1.317
C18:C13  1.414

angle       value (degrees)
N1-C2-O3    126.0
N1-C2-N4    115.9
O3-C2-N4    118.1
C2-N4-C5    116.3
C2-N4-C20   124.6
C5-N4-C20   119.0
N4-C5-O6    121.0
N4-C5-C7    115.7
O6-C5-C7    123.2
C5-C7-O8    113.2
C7-O8-C9    113.7
O8-C9-C10   107.9
C9-C10-C11  119.6
C9-C10-N19  118.2